# Electron affinities of radicals, computed (gas phase, 298.15 K, from a machine-learned potential, ±1.9 kJ/mol)

radical,anion,electron affinity (kJ/mol)
[C]#CC1CNC(=O)C1,[C-]#CC1CNC(=O)C1,318.5
C#CC1C[N]C(=O)C1,C#CC1C[N-]C(=O)C1,273.8
C#CC1[CH]C(=O)NC1,C#CC1[CH-]C(=O)NC1,169.9